# Proton affinities (computed, isolated molecules, 298.15 K, machine-learned potential, ±0.5 kcal/mol)

## O=C(CCO)CC(=O)OO

ion formed	atom	proton affinity (kcal/mol)
O=C(CC(=[OH+])CCO)OO	O	202.2
O=C(CCO)CC(=[OH+])OO	O	202.0
O=C(CC[OH2+])CC(=O)OO	O	200.2

## O=C(CCO)CCCO

ion formed	atom	proton affinity (kcal/mol)
OCCCC(=[OH+])CCO	O	215.5